Computed bonds broken and formed (gas phase, 298.15 K, bond dissociation enthalpies in kJ/mol, machine-learned potential, ±2 kJ/mol)

CSC(C)CCC(N)=O + OO → NC(=O)CCO + CSC(C)O
Broken: C-C in CSC(C)CCC(N)=O 349.7, O-O in OO 209.5
Formed: C-O in NC(=O)CCO 406.4, C-O in CSC(C)O 379.5
ΔH = 559.2 - 785.9 = -226.7 kJ/mol